Calculated bond dissociation enthalpies (gas phase, 298.15 K, from a machine-learned potential, ±3 kJ/mol):

CN(C)c1cccc2ccc(C(F)(F)F)cc12

bond	radicals formed	bond dissociation enthalpy (kJ/mol)
C-N	[CH3] (methyl radical) + C[N]c1cccc2ccc(C(F)(F)F)cc12	279
C-H	[CH2]N(C)c1cccc2ccc(C(F)(F)F)cc12 + [H] (hydrogen atom)	385
C-N	C[N]C + FC(F)(F)c1ccc2ccc[c]c2c1	395
C-C	CN(C)c1cccc2cc[c]cc12 + F[C](F)F	465
C-H	CN(C)c1c[c]cc2ccc(C(F)(F)F)cc12 + [H] (hydrogen atom)	470
C-H	CN(C)c1[c]ccc2ccc(C(F)(F)F)cc12 + [H] (hydrogen atom)	471
C-H	CN(C)c1cccc2ccc(C(F)(F)F)[c]c12 + [H] (hydrogen atom)	475
C-H	CN(C)c1cccc2[c]cc(C(F)(F)F)cc12 + [H] (hydrogen atom)	475
C-H	CN(C)c1cc[c]c2ccc(C(F)(F)F)cc12 + [H] (hydrogen atom)	476
C-H	CN(C)c1cccc2c[c]c(C(F)(F)F)cc12 + [H] (hydrogen atom)	478
C-F	CN(C)c1cccc2ccc([C](F)F)cc12 + [F] (fluorine atom)	496

CN(C)c1cccc2ccc(C(N)=O)cc12

bond	radicals formed	bond dissociation enthalpy (kJ/mol)
C-N	[CH3] (methyl radical) + C[N]c1cccc2ccc(C(N)=O)cc12	275
C-H	[CH2]N(C)c1cccc2ccc(C(N)=O)cc12 + [H] (hydrogen atom)	386
C-N	C[N]C + NC(=O)c1ccc2ccc[c]c2c1	395
C-N	CN(C)c1cccc2ccc([C]=O)cc12 + [NH2] (amino radical)	409
C-C	CN(C)c1cccc2cc[c]cc12 + N[C]=O	424
N-H	CN(C)c1cccc2ccc(C([NH])=O)cc12 + [H] (hydrogen atom)	461
C-H	CN(C)c1cccc2ccc(C(N)=O)[c]c12 + [H] (hydrogen atom)	462
C-H	CN(C)c1cccc2c[c]c(C(N)=O)cc12 + [H] (hydrogen atom)	466
C-H	CN(C)c1c[c]cc2ccc(C(N)=O)cc12 + [H] (hydrogen atom)	470
C-H	CN(C)c1[c]ccc2ccc(C(N)=O)cc12 + [H] (hydrogen atom)	470
C-H	CN(C)c1cccc2[c]cc(C(N)=O)cc12 + [H] (hydrogen atom)	473
C-H	CN(C)c1cc[c]c2ccc(C(N)=O)cc12 + [H] (hydrogen atom)	476